## Computed bond lengths and angles (gas phase, atoms numbered as in the SMILES, hydrogens last)

### Cc1[nH]ccc1CC(=O)c1ccccc1OC(F)(F)F

bond     length (Å)
C1-C2    1.489
C2:N3    1.370
N3:C4    1.371
C4:C5    1.370
C5:C6    1.425
C6-C7    1.501
C7-C8    1.515
C8=O9    1.214
C8-C10   1.506
C10:C11  1.397
C11:C12  1.387
C12:C13  1.391
C13:C14  1.388
C14:C15  1.385
C15-O16  1.402
O16-C17  1.349
C17-F18  1.333
C17-F19  1.332
C17-F20  1.321
C6:C2    1.379
C15:C10  1.392
C1-H21   1.092
C1-H22   1.091
C1-H23   1.088
N3-H24   1.002
C4-H25   1.075
C5-H26   1.076
C7-H27   1.087
C7-H28   1.089
C11-H29  1.081
C12-H30  1.080
C13-H31  1.080
C14-H32  1.079

angle       value (degrees)
C1-C2-N3    122.1
C1-C2-C6    130.7
N3-C2-C6    107.2
C2-N3-C4    110.3
N3-C4-C5    107.6
C4-C5-C6    107.4
C5-C6-C7    127.3
C5-C6-C2    107.5
C7-C6-C2    125.1
C6-C7-C8    110.0
C7-C8-O9    121.3
C7-C8-C10   119.5
O9-C8-C10   118.8
C8-C10-C11  116.8

### CN(C)c1cccc(NCC#N)c1

bond     length (Å)
C1-N2    1.448
N2-C3    1.449
N2-C4    1.388
C4:C5    1.402
C5:C6    1.389
C6:C7    1.384
C7:C8    1.397
C8-N9    1.404
N9-C10   1.438
C10-C11  1.481
C11#N12  1.156
C8:C13   1.390
C13:C4   1.407
C1-H14   1.086
C1-H15   1.088
C1-H16   1.096
C3-H17   1.089
C3-H18   1.096
C3-H19   1.086
C5-H20   1.077
C6-H21   1.081
C7-H22   1.082
N9-H23   1.007
C10-H24  1.088
C10-H25  1.089
C13-H26  1.077

angle       value (degrees)
C1-N2-C3    115.7
C1-N2-C4    117.5
C3-N2-C4    117.7
N2-C4-C5    121.4
N2-C4-C13   120.2
C5-C4-C13   118.4
C4-C5-C6    119.9
C5-C6-C7    121.7
C6-C7-C8    118.9
C7-C8-N9    118.2
C7-C8-C13   120.2
N9-C8-C13   121.6
C8-N9-C10   120.1
N9-C10-C11  114.8

### OCCCCc1ccncc1

bond     length (Å)
O1-C2    1.424
C2-C3    1.512
C3-C4    1.522
C4-C5    1.531
C5-C6    1.502
C6:C7    1.391
C7:C8    1.391
C8:N9    1.334
N9:C10   1.337
C10:C11  1.388
C11:C6   1.394
O1-H12   0.958
C2-H13   1.093
C2-H14   1.095
C3-H15   1.093
C3-H16   1.093
C4-H17   1.094
C4-H18   1.090
C5-H19   1.092
C5-H20   1.091
C7-H21   1.082
C8-H22   1.083
C10-H23  1.083
C11-H24  1.082

angle       value (degrees)
O1-C2-C3    108.0
C2-C3-C4    112.6
C3-C4-C5    112.9
C4-C5-C6    112.4
C5-C6-C7    122.2
C5-C6-C11   121.0
C7-C6-C11   116.8
C6-C7-C8    119.5
C7-C8-N9    123.9
C8-N9-C10   116.4
N9-C10-C11  123.9
C10-C11-C6  119.5

### O=C(O)CC/N=C/O

bond    length (Å)
O1=C2   1.204
C2-O3   1.347
C2-C4   1.503
C4-C5   1.518
C5-N6   1.452
N6=C7   1.262
C7-O8   1.343
O3-H9   0.966
C4-H10  1.088
C4-H11  1.092
C5-H12  1.089
C5-H13  1.094
C7-H14  1.087
O8-H15  0.965

angle     value (degrees)
O1-C2-O3  122.5
O1-C2-C4  125.5
O3-C2-C4  112.0
C2-C4-C5  111.6
C4-C5-N6  109.8
C5-N6-C7  116.7
N6-C7-O8  122.1

### O=C(O)CC/N=C\O

bond    length (Å)
O1=C2   1.210
C2-O3   1.339
C2-C4   1.500
C4-C5   1.520
C5-N6   1.454
N6=C7   1.268
C7-O8   1.345
O3-H9   0.966
C4-H10  1.089
C4-H11  1.092
C5-H12  1.094
C5-H13  1.089
C7-H14  1.083
O8-H15  0.972

angle     value (degrees)
O1-C2-O3  121.8
O1-C2-C4  125.8
O3-C2-C4  112.3
C2-C4-C5  113.2
C4-C5-N6  111.9
C5-N6-C7  119.9
N6-C7-O8  129.7

### CC(=O)N[C@@H]1C(=O)N[C@H]1OC(C)=O

bond     length (Å)
C1-C2    1.506
C2=O3    1.217
C2-N4    1.364
N4-C5    1.431
C5-C6    1.541
C6=O7    1.200
C6-N8    1.367
N8-C9    1.447
C9-O10   1.415
O10-C11  1.351
C11-C12  1.495
C11=O13  1.205
C9-C5    1.542
C1-H14   1.086
C1-H15   1.087
C1-H16   1.088
N4-H17   1.005
C5-H18   1.089
N8-H19   1.007
C9-H20   1.086
C12-H21  1.084
C12-H22  1.089
C12-H23  1.087

angle      value (degrees)
C1-C2-O3   123.1
C1-C2-N4   116.0
O3-C2-N4   120.9
C2-N4-C5   120.2
N4-C5-C6   111.7
N4-C5-C9   117.4
C6-C5-C9   85.0
C5-C6-O7   134.6
C5-C6-N8   91.2
O7-C6-N8   134.1
C6-N8-C9   95.4
N8-C9-O10  114.2
N8-C9-C5   88.2
O10-C9-C5  111.7